Electron affinities of radicals, computed (isolated molecules, 298.15 K, ±0.5 kcal/mol)

radical: anion, electron affinity (kcal/mol)
- CC(=O)[CH]N=CCC1CC1: CC(=O)[CH-]N=CCC1CC1, 41.3
- CC(=O)[CH]N=CCC(C)C: CC(=O)[CH-]N=CCC(C)C, 42.2
- CC(=O)[CH]N=CCC(C)(C)C: CC(=O)[CH-]N=CCC(C)(C)C, 42.9
- CC(=O)[CH]N=CCN(C)C: CC(=O)[CH-]N=CCN(C)C, 44.6
- [CH2]C(=O)CN=CCC(C)(C)C: [CH2-]C(=O)CN=CCC(C)(C)C, 45.7
- CC(=O)[CH]N=CCC=O: CC(=O)[CH-]N=CCC=O, 45.9
- [CH2]C(=O)CN=CCN(C)C: [CH2-]C(=O)CN=CCN(C)C, 46.4
- CC(=O)[CH]N=CCCO: CC(=O)[CH-]N=CCCO, 47.6
- [CH2]C(=O)CN=CCC1CC1: [CH2-]C(=O)CN=CCC1CC1, 48.2
- [CH2]C(=O)CN=CCC(C)C: [CH2-]C(=O)CN=CCC(C)C, 48.2
- CC(=O)[CH]N=CCC(F)(F)F: CC(=O)[CH-]N=CCC(F)(F)F, 50.6
- CC(=O)[CH]N=CCF: CC(=O)[CH-]N=CCF, 51.0
- [CH2]C(=O)CN=CCCl: [CH2-]C(=O)CN=CCCl, 51.6
- [CH2]C(=O)CN=CCC(F)(F)F: [CH2-]C(=O)CN=CCC(F)(F)F, 52.2
- [CH2]C(=O)CN=CCF: [CH2-]C(=O)CN=CCF, 52.6
- [CH2]C(=O)CN=CCBr: [CH2-]C(=O)CN=CCBr, 52.9
- CC(=O)[CH]N=CCC(N)=O: CC(=O)[CH-]N=CCC(N)=O, 53.0
- [CH2]C(=O)CN=CCC=O: [CH2-]C(=O)CN=CCC=O, 53.1
- [CH2]C(=O)CN=CCCO: [CH2-]C(=O)CN=CCCO, 54.6
- CC(=O)CN=C[CH]C(N)=O: CC(=O)CN=C[CH-]C(N)=O, 55.3
- CC(=O)[CH]N=CCC#N: CC(=O)[CH-]N=CCC#N, 55.7
- [CH2]C(=O)CN=CCC#N: [CH2-]C(=O)CN=CCC#N, 55.8
- CC(=O)CN=CCC[O]: CC(=O)CN=CCC[O-], 56.2
- CC(=O)CN=C[CH]C#N: CC(=O)CN=C[CH-]C#N, 62.5
- CC(=O)CN=C[CH]C=O: CC(=O)CN=C[CH-]C=O, 62.9
- [CH2]C(=O)CN=CCC(N)=O: [CH2-]C(=O)CN=CCC(N)=O, 63.4
- CC(=O)CN=CCC([NH])=O: CC(=O)CN=CCC([NH-])=O, 76.0